**Effects of one substituent, calculated (isolated molecules, 298.15 K, from a machine-learned potential, ±2 kJ/mol)**

Bond dissociation enthalpy

substituent,molecule,product,bond dissociation enthalpy (kJ/mol)
acetyl,CC(=O)c1cc2cccc(CN)c2[nH]1,CC(=O)c1cc2cc[c]c(CN)c2[nH]1 + [H],472.3
methoxycarbonyl,COC(=O)c1cc2cccc(CN)c2[nH]1,COC(=O)c1cc2cc[c]c(CN)c2[nH]1 + [H],472.3
hydroxymethyl,NCc1cccc2cc(CO)[nH]c12,NCc1[c]ccc2cc(CO)[nH]c12 + [H],472.3
carboxy,NCc1cccc2cc(C(=O)O)[nH]c12,NCc1[c]ccc2cc(C(=O)O)[nH]c12 + [H],472.5
ethynyl,C#Cc1cc2cccc(CN)c2[nH]1,C#Cc1cc2cc[c]c(CN)c2[nH]1 + [H],472.6
trifluoromethyl,NCc1cccc2cc(C(F)(F)F)[nH]c12,NCc1[c]ccc2cc(C(F)(F)F)[nH]c12 + [H],472.9
methylsulfonyl,CS(=O)(=O)c1cc2cccc(CN)c2[nH]1,CS(=O)(=O)c1cc2cc[c]c(CN)c2[nH]1 + [H],472.9
nitro,NCc1cccc2cc([N+](=O)[O-])[nH]c12,NCc1[c]ccc2cc([N+](=O)[O-])[nH]c12 + [H],473.1

Imine formation with methylamine with CN

substituent,molecule,product,reaction enthalpy (kJ/mol)
carboxy,NCC(=O)C(=O)O,CN=C(CN)C(=O)O + O,-21.1
H,NCC=O,CN=CCN + O,-19.6
chloromethyl,NCC(=O)CCl,CN=C(CN)CCl + O,-5.5
allyl,C=CCC(=O)CN,C=CCC(CN)=NC + O,-2.1
methyl,CC(=O)CN,CN=C(C)CN + O,-1.2
phenyl,NCC(=O)c1ccccc1,CN=C(CN)c1ccccc1 + O,3.3
cyclopropyl,NCC(=O)C1CC1,CN=C(CN)C1CC1 + O,17.9

Loss of hydrogen chloride

substituent,molecule,product,reaction enthalpy (kJ/mol)
methylsulfonyl,CS(=O)(=O)CCCCl,C=CCS(C)(=O)=O + Cl,60.9
oxiranyl,ClCCCC1CO1,C=CCC1CO1 + Cl,64.1
fluoromethyl,FCCCCCl,C=CCCF + Cl,64.7
ethynyl,C#CCCCCl,C#CCC=C + Cl,66.1
propynyl,CC#CCCCCl,C=CCC#CC + Cl,66.1
phenyl,ClCCCc1ccccc1,C=CCc1ccccc1 + Cl,66.7
4-methoxyphenyl,COc1ccc(CCCCl)cc1,C=CCc1ccc(OC)cc1 + Cl,67.1
methoxy,COCCCCl,C=CCOC + Cl,69.8